Calculated bonds broken and formed (isolated molecules, 298.15 K, bond dissociation enthalpies in kcal/mol, from a machine-learned potential, ±0.6 kcal/mol)

CC#CCN=C(CS)OC + OO -> CC#CCO + COC(CS)=NO; broken C-N in CC#CCN=C(CS)OC 67.5, O-O in OO 50.1; formed C-O in CC#CCO 80.6, N-O in COC(CS)=NO 63.2; ΔH 117.6 - 143.8 = -26.2 kcal/mol

OCc1ccc(C2CC2)cc1 + ClCl -> Cl + OCc1ccc(C2CC2)cc1Cl; broken H-C in OCc1ccc(C2CC2)cc1 113.1, Cl-Cl in ClCl 57.8; formed H-Cl in Cl 103.0, C-Cl in OCc1ccc(C2CC2)cc1Cl 97.7; ΔH 170.9 - 200.7 = -29.8 kcal/mol